## Enthalpies of isomers (calculated, gas phase, 298.15 K)

### C6H12ClN (±0.8 kJ/mol)

isomer	enthalpy above the lowest of these (kJ/mol)
CC(C)/C=N\CCCl	15
CC(C)/C=N/CCCl	0

### C11H13BrO (±2 kJ/mol)

isomer	enthalpy above the lowest of these (kJ/mol)
OC[C@]1(Br)CCc2ccccc2C1	0
C=CC[C@H](Br)COc1ccccc1	131
C=C[C@H](Br)C[C@H](C=C)c1ccco1	211
Cc1ccc(CC[C@H](Br)C=O)cc1	47

### C7H10O (±0.8 kJ/mol)

isomer	enthalpy above the lowest of these (kJ/mol)
C#CC/C=C/[C@H](C)O	0
C#CC/C=C\[C@H](C)O	9

### C7H14N2O (±0.8 kJ/mol)

isomer	enthalpy above the lowest of these (kJ/mol)
C1C[C@H]2COCN[C@H]2CN1	30
C1C[C@H]2COCN[C@@H]2CN1	0

### C8H15NO3 (±2 kJ/mol)

isomer	enthalpy above the lowest of these (kJ/mol)
CC(=O)CC[C@H](C(=O)O)N(C)C	131
CC(=O)OC[C@H](N=O)C(C)(C)C	309
CC(C)(C)[C@H](CC(N)=O)C(=O)O	0
CC(C)(C)C[C@H](CC=O)[N+](=O)[O-]	389
CC(=O)CCN(C=O)CCCO	137
COCCOC(=N)CCC(C)=O	212
CC(=O)OC[C@H](CC=O)N(C)C	192
CC(=O)O[C@H](CC(C)(C)C)N=O	298
CC(C)(C)[C@H](CC=O)C[N+](=O)[O-]	400
COC(=O)C[C@H](N=O)C(C)(C)C	316
COC(=O)CCCCNC(C)=O	66
CC(=O)C[C@H](CN)CCC(=O)O	82

### C13H13NO (±3 kJ/mol)

isomer	enthalpy above the lowest of these (kJ/mol)
C=C(C)c1cc(-c2ccc(C)cc2)on1	113
C=C(C)c1cc(Cc2ccccc2)on1	129
OCc1cncc(Cc2ccccc2)c1	0
c1ccc(-c2cc(C3CCC3)no2)cc1	160
COc1cncc(Cc2ccccc2)c1	27

### C7H9ClO3 (±2 kJ/mol)

isomer	enthalpy above the lowest of these (kJ/mol)
O=C(CCCl)C(=O)C[C@H]1CO1	124
CC(=O)OCC(=O)/C=C/CCl	10
CC(=O)CCC(=O)C(=O)CCl	3
CC(=O)CC(=O)C(=O)CCCl	0

### C6H3N3O2 (±2 kJ/mol)

isomer	enthalpy above the lowest of these (kJ/mol)
C#Cc1cnc([N+](=O)[O-])cn1	458
N#Cc1ncccc1[N+](=O)[O-]	311
N#Cc1cccnc1[N+](=O)[O-]	304
N#Cc1cnc(C(=O)O)cn1	0